**Heats of reaction, calculated (isolated molecules, 298.15 K, ±0.02 to 0.05 eV)**

reaction: type | reaction enthalpy (eV)
NCc1cnsc1 + ClCl → NCc1csnc1Cl + Cl: chlorination of the aromatic ring | -1.311
NCc1cnsc1 + ClCl → NC(Cl)c1cnsc1 + Cl: chlorination of a saturated carbon | -1.494
NCc1cnsc1 + ClCl → NCc1cnsc1Cl + Cl: chlorination of the aromatic ring | -1.121
NCc1cnsc1 + C → CN + Cc1cnsc1: exchange of groups with methane | 0.164
NCc1n[nH]c(O)n1 + ClCl → NC(Cl)c1n[nH]c(O)n1 + Cl: chlorination of a saturated carbon | -1.474
NCc1nc(Cl)no1 + ClCl → NC(Cl)c1nc(Cl)no1 + Cl: chlorination of a saturated carbon | -1.298
NCc1nc(Cl)no1 + C → CN + Cc1nc(Cl)no1: exchange of groups with methane | 0.134
NCc1nc(NB(O)O)c(C=NO)s1 + ClCl → NC(Cl)c1nc(NB(O)O)c(C=NO)s1 + Cl: chlorination of a saturated carbon | -1.339
NCc1nc(NB(O)O)c(C=NO)s1 + C → CN + Cc1nc(NB(O)O)c(C=NO)s1: exchange of groups with methane | 0.652
NCc1nc(NB(O)O)c(C=NO)s1 + C → C=NO + Cc1sc(CN)nc1NB(O)O: exchange of groups with methane | 0.561
NCc1nc(NB(O)O)c(C=NO)s1 + [H][H] → NCc1nc(NB(O)O)c(CNO)s1: hydrogenation of the C=N bond | -0.400
NCc1nc(O)cc2c(CNc3nncn3C(F)(F)F)scc12 + ClCl → NC(Cl)c1nc(O)cc2c(CNc3nncn3C(F)(F)F)scc12 + Cl: chlorination of a saturated carbon | -1.462
NCc1nc(O)cc2c(CNc3nncn3C(F)(F)F)scc12 + ClCl → NCc1nc(O)cc2c(CNc3nncn3C(F)(F)F)sc(Cl)c12 + Cl: chlorination of the aromatic ring | -1.065
NCc1nc(O)cc2c(CNc3nncn3C(F)(F)F)scc12 + ClCl → NCc1nc(O)cc2c(C(Cl)Nc3nncn3C(F)(F)F)scc12 + Cl: chlorination of a saturated carbon | -1.178
NCc1nc(O)cc2c(CNc3nncn3C(F)(F)F)scc12 + C → CN + Cc1nc(O)cc2c(CNc3nncn3C(F)(F)F)scc12: exchange of groups with methane | 0.124
NCc1nc(S(=O)(=O)Nc2ncc3ccc(O)cc3n2)c[nH]1 + ClCl → NCc1nc(S(=O)(=O)Nc2ncc3ccc(O)cc3n2)c(Cl)[nH]1 + Cl: chlorination of the aromatic ring | -1.063
NCc1nc(S(=O)(=O)Nc2ncc3ccc(O)cc3n2)c[nH]1 + C → CN + Cc1nc(S(=O)(=O)Nc2ncc3ccc(O)cc3n2)c[nH]1: exchange of groups with methane | 0.261
NCc1nc(S(=O)(=O)Nc2ncc3ccc(O)cc3n2)c[nH]1 + O[N+](=O)[O-] → NCc1nc(S(=O)(=O)Nc2ncc3ccc(O)c([N+](=O)[O-])c3n2)c[nH]1 + O: nitration of the aromatic ring with nitric acid | -1.237
NCc1nc(S(=O)(=O)Nc2ncc3ccc(O)cc3n2)c[nH]1 + ClCl → NC(Cl)c1nc(S(=O)(=O)Nc2ncc3ccc(O)cc3n2)c[nH]1 + Cl: chlorination of a saturated carbon | -1.318
NCc1nc2ccccc2cc1CCO + O[N+](=O)[O-] → NCc1nc2ccc([N+](=O)[O-])cc2cc1CCO + O: nitration of the aromatic ring with nitric acid | -1.312
NCc1nc2ccccc2cc1CCO → NCc1nc2ccccc2cc1CC=O + [H][H]: loss of hydrogen from the alcohol | 0.756
NCc1nc2ccccc2cc1CCO + C → CCc1cc2ccccc2nc1CN + CO: exchange of groups with methane | 0.269
NCc1nc2ccccc2cc1CCO + C → CCO + Cc1cc2ccccc2nc1CN: exchange of groups with methane | 0.106
NCc1nccc2n[nH]cc12 + O[N+](=O)[O-] → NCc1ncc([N+](=O)[O-])c2n[nH]cc12 + O: nitration of the aromatic ring with nitric acid | -1.077
NCc1nccc2n[nH]cc12 + O[N+](=O)[O-] → NCc1nccc2n[nH]c([N+](=O)[O-])c12 + O: nitration of the aromatic ring with nitric acid | -1.017
NCc1nccc2n[nH]cc12 + ClCl → NC(Cl)c1nccc2n[nH]cc12 + Cl: chlorination of a saturated carbon | -1.490
NCc1nccc2n[nH]cc12 + ClCl → NCc1ncc(Cl)c2n[nH]cc12 + Cl: chlorination of the aromatic ring | -1.203